A relaxed molecule: calculated positions (Å); atoms in the order of the SMILES, hydrogens last

atom x y z
O1 -5.453 -1.257 2.073
C2 -4.842 -0.412 2.677
N3 -3.454 -0.202 2.574
C4 -2.974 -0.211 1.386
C5 -1.553 -0.082 1.149
C6 -1.062 -0.078 -0.104
C7 0.342 0.033 -0.491
C8 0.665 -0.007 -1.852
C9 1.979 0.094 -2.281
C10 2.972 0.235 -1.327
N11 4.368 0.344 -1.767
O12 4.585 0.313 -2.970
O13 5.226 0.457 -0.904
C14 2.693 0.279 0.032
C15 1.376 0.179 0.444
H16 -5.317 0.247 3.413
H17 -3.626 -0.316 0.516
H18 -0.924 0.002 2.024
H19 -1.768 -0.169 -0.924
H20 -0.127 -0.120 -2.579
H21 2.240 0.064 -3.327
H22 3.501 0.392 0.738
H23 1.153 0.215 1.500

Bonds of each atom but hydrogen, with their lengths:
O1: C2 1.205
C2: O1 1.205, N3 1.408, H16 1.096
N3: C2 1.408, C4 1.281
C4: N3 1.281, C5 1.446, H17 1.092
C5: C4 1.446, C6 1.346, H18 1.081
C6: C5 1.346, C7 1.461, H19 1.086
C7: C6 1.461, C8 1.399, C15 1.402
C8: C7 1.399, C9 1.386, H20 1.081
C9: C8 1.386, C10 1.384, H21 1.078
C10: C9 1.384, N11 1.468, C14 1.388
N11: C10 1.468, O12 1.223, O13 1.222
O12: N11 1.223
O13: N11 1.222
C14: C10 1.388, C15 1.384, H22 1.079
C15: C7 1.402, C14 1.384, H23 1.080

Double bonds: O1=C2, N3=C4, C5=C6, N11=O12
Aromatic bonds: C7:C8, C7:C15, C8:C9, C9:C10, C10:C14, C14:C15

SMILES: O=C/N=C/C=C/c1ccc([N+](=O)[O-])cc1